# Wagon cut from germanium, Ge64H78, heated, 1.5 ps at each temperature, calculated

| temperature (K) | bonds left from before heating | pieces | outcome |
| --- | --- | --- | --- |
| 300 | 100% | 1 | holds its shape |
| 700 | 100% | 1 | holds its shape |
| 1100 | 100% | 1 | holds its shape |
| 1600 | 100% | 1 | holds its shape |
| 2200 | 97% | 2 | loses a piece |

Pieces at the end of 2200 K: Ge64H76 and H2 (hydrogen)